Bond dissociation enthalpy by substituent, computed (gas phase, 298.15 K, machine-learned potential, ±2 kJ/mol)

| substituent | molecule | product | bond dissociation enthalpy (kJ/mol) |
| --- | --- | --- | --- |
| isopropenyl | isopropenylbenzene, C=C(C)c1ccccc1 | C=C(C)c1c[c]ccc1 + [H] | 468.9 |
| dimethylphosphino | dimethylphosphinobenzene, CP(C)c1ccccc1 | CP(C)c1c[c]ccc1 + [H] | 469.2 |
| tert-butyl | tert-butylbenzene, CC(C)(C)c1ccccc1 | CC(C)(C)c1c[c]ccc1 + [H] | 469.8 |
| cyanomethyl | cyanomethylbenzene, N#CCc1ccccc1 | N#CCc1c[c]ccc1 + [H] | 469.8 |
| isopropyl | isopropylbenzene, CC(C)c1ccccc1 | CC(C)c1c[c]ccc1 + [H] | 470.0 |
| methoxy | anisole, COc1ccccc1 | COc1c[c]ccc1 + [H] | 470.1 |
| silyl | silylbenzene, [SiH3]c1ccccc1 | [SiH3]c1c[c]ccc1 + [H] | 470.2 |
| amino | aniline, Nc1ccccc1 | Nc1c[c]ccc1 + [H] | 470.3 |
| cyclopropyl | cyclopropylbenzene, c1ccc(C2CC2)cc1 | [c]1cccc(C2CC2)c1 + [H] | 470.3 |
| methyl | toluene, Cc1ccccc1 | Cc1c[c]ccc1 + [H] | 470.4 |
| ethyl | ethylbenzene, CCc1ccccc1 | CCc1c[c]ccc1 + [H] | 470.4 |
| aminomethyl | aminomethylbenzene, NCc1ccccc1 | NCc1c[c]ccc1 + [H] | 470.5 |
| 4-methylphenyl | (4-methylphenyl)benzene, Cc1ccc(-c2ccccc2)cc1 | Cc1ccc(-c2c[c]ccc2)cc1 + [H] | 470.7 |
| hydroxymethyl | benzyl alcohol, OCc1ccccc1 | OCc1c[c]ccc1 + [H] | 470.7 |
| vinyl | styrene, C=Cc1ccccc1 | C=Cc1c[c]ccc1 + [H] | 470.9 |
| mercapto | thiophenol, Sc1ccccc1 | Sc1c[c]ccc1 + [H] | 471.0 |
| H | benzene, c1ccccc1 | [c]1ccccc1 + [H] | 471.0 |
| phenyl | biphenyl, c1ccc(-c2ccccc2)cc1 | [c]1cccc(-c2ccccc2)c1 + [H] | 471.1 |
| 2-oxopropyl | (2-oxopropyl)benzene, CC(=O)Cc1ccccc1 | CC(=O)Cc1c[c]ccc1 + [H] | 471.2 |
| hydroxy | phenol, Oc1ccccc1 | Oc1c[c]ccc1 + [H] | 471.2 |
| oxiranyl | oxiranylbenzene, c1ccc(C2CO2)cc1 | [c]1cccc(C2CO2)c1 + [H] | 471.3 |
| fluoromethyl | fluoromethylbenzene, FCc1ccccc1 | FCc1c[c]ccc1 + [H] | 471.4 |
| methylsulfinyl | methylsulfinylbenzene, CS(=O)c1ccccc1 | CS(=O)c1c[c]ccc1 + [H] | 471.4 |
| 2-furyl | (2-furyl)benzene, c1ccc(-c2ccco2)cc1 | [c]1cccc(-c2ccco2)c1 + [H] | 471.4 |
| 4-chlorophenyl | (4-chlorophenyl)benzene, Clc1ccc(-c2ccccc2)cc1 | Clc1ccc(-c2c[c]ccc2)cc1 + [H] | 471.5 |
| bromo | bromobenzene, Brc1ccccc1 | Brc1c[c]ccc1 + [H] | 471.9 |
| chloromethyl | chloromethylbenzene, ClCc1ccccc1 | ClCc1c[c]ccc1 + [H] | 472.2 |
| carbamoyl | carbamoylbenzene, NC(=O)c1ccccc1 | NC(=O)c1c[c]ccc1 + [H] | 472.2 |
| 4-cyanophenyl | (4-cyanophenyl)benzene, N#Cc1ccc(-c2ccccc2)cc1 | N#Cc1ccc(-c2c[c]ccc2)cc1 + [H] | 472.2 |
| chloro | chlorobenzene, Clc1ccccc1 | Clc1c[c]ccc1 + [H] | 472.2 |
| ethynyl | ethynylbenzene, C#Cc1ccccc1 | C#Cc1c[c]ccc1 + [H] | 472.2 |
| formyl | benzaldehyde, O=Cc1ccccc1 | O=Cc1c[c]ccc1 + [H] | 472.3 |
| 4-nitrophenyl | (4-nitrophenyl)benzene, O=[N+]([O-])c1ccc(-c2ccccc2)cc1 | O=[N+]([O-])c1ccc(-c2c[c]ccc2)cc1 + [H] | 472.3 |
| acetoxy | phenyl acetate, CC(=O)Oc1ccccc1 | CC(=O)Oc1c[c]ccc1 + [H] | 472.3 |
| methoxycarbonyl | methoxycarbonylbenzene, COC(=O)c1ccccc1 | COC(=O)c1c[c]ccc1 + [H] | 472.5 |
| difluoromethyl | difluoromethylbenzene, FC(F)c1ccccc1 | FC(F)c1c[c]ccc1 + [H] | 472.9 |
| carboxy | benzoic acid, O=C(O)c1ccccc1 | O=C(O)c1c[c]ccc1 + [H] | 472.9 |
| methylsulfonyl | methylsulfonylbenzene, CS(=O)(=O)c1ccccc1 | CS(=O)(=O)c1c[c]ccc1 + [H] | 473.7 |
| cyano | benzonitrile, N#Cc1ccccc1 | N#Cc1c[c]ccc1 + [H] | 474.4 |
| nitro | nitrobenzene, O=[N+]([O-])c1ccccc1 | O=[N+]([O-])c1c[c]ccc1 + [H] | 475.0 |